Geometry and vibrations, calculated (gas phase, Å, at the energy minimum)

CP(C)c1nc(O)ccc1[Si](C)(C)C, C10H18NOPSi

32
CP(C)c1nc(O)ccc1[Si](C)(C)C C10H18NOPSi
H 0.323 2.816 2.603
H -0.084 3.771 -0.699
H -2.232 -1.467 2.043
H -2.206 -2.866 -2.721
P 0.065 -1.537 1.253
Si 0.773 1.720 0.444
H 1.425 4.072 0.152
C 0.889 -3.059 0.642
C -1.545 -2.262 1.757
H 1.840 -2.800 0.179
C -1.489 -1.183 -2.376
H -1.187 2.348 1.820
H -0.389 1.978 -2.265
C -0.146 0.519 -0.686
N -1.101 -1.643 -1.204
C -0.166 2.026 2.029
H -1.599 0.438 -3.786
H 1.088 -3.712 1.491
H -1.980 -2.844 0.946
H 1.452 3.256 -1.406
C -0.442 -0.812 -0.370
H 2.512 0.222 1.394
H -1.383 -2.902 2.625
C -0.582 0.961 -1.952
C 2.511 1.131 0.794
C -1.257 0.122 -2.813
H 3.048 0.932 -0.135
H 3.061 1.900 1.339
C 0.896 3.349 -0.472
O -2.148 -2.028 -3.195
H 0.262 -3.577 -0.082
H -0.207 1.132 2.650

Harmonic vibrations (cm^-1): 16, 51, 67, 108, 113, 140, 144, 159, 172, 172, 200, 208, 213, 213, 219, 229, 265, 267, 327, 337, 356, 420, 456, 478, 517, 616, 642, 672, 681, 684, 696, 704, 704, 728, 761, 768, 789, 832, 847, 862, 866, 867, 886, 906, 941, 974, 998, 1061, 1147, 1169, 1199, 1282, 1283, 1290, 1292, 1306, 1318, 1334, 1400, 1455, 1461, 1463, 1465, 1466, 1472, 1472, 1475, 1481, 1483, 1487, 1616, 1622, 3024, 3026, 3026, 3031, 3032, 3103, 3103, 3106, 3109, 3124, 3124, 3126, 3126, 3129, 3129, 3186, 3219, 3786
Zero-point energy: 684 kJ/mol
Entropy at 298.15 K (vibrations below 60 cm^-1 counted as 60): 564.7 J/(mol K)
Rotational constants (GHz): 0.654, 0.458, 0.319

CP(C)c1nc(OC(F)(F)F)cc(C(N)=O)n1, C8H9F3N3O2P

26
CP(C)c1nc(OC(F)(F)F)cc(C(N)=O)n1 C8H9F3N3O2P
C -1.875 1.632 -1.936
C 1.559 -1.529 0.349
N 1.664 -1.227 -3.289
N 0.551 0.008 -1.182
C 1.969 -1.763 -2.093
F 0.913 0.625 3.814
H -2.624 2.392 -2.156
C -2.273 1.901 0.852
C -0.003 0.610 -0.131
C 1.326 -1.056 -0.925
N 0.166 0.237 1.151
F -0.786 -0.679 3.606
C 0.928 -0.810 1.358
H -1.181 1.585 -2.771
H 2.071 -1.618 -4.117
H -1.824 1.981 1.839
H -2.365 0.665 -1.821
H -3.009 2.697 0.740
O 2.688 -2.729 -1.921
H 2.184 -2.388 0.531
C 0.535 -0.636 3.686
F 0.910 -1.298 4.766
H 1.083 -0.408 -3.324
H -2.768 0.935 0.763
O 1.140 -1.260 2.632
P -0.976 2.135 -0.420

Harmonic vibrations (cm^-1): 14, 33, 55, 66, 82, 110, 125, 152, 170, 184, 191, 221, 235, 254, 276, 308, 314, 352, 409, 420, 440, 515, 533, 550, 620, 621, 646, 672, 677, 691, 739, 744, 774, 810, 833, 866, 890, 895, 909, 928, 973, 1006, 1025, 1103, 1127, 1220, 1239, 1258, 1282, 1316, 1319, 1332, 1353, 1426, 1439, 1464, 1466, 1473, 1478, 1596, 1613, 1631, 1775, 3038, 3040, 3126, 3126, 3146, 3148, 3246, 3596, 3743
Zero-point energy: 469 kJ/mol
Entropy at 298.15 K (vibrations below 60 cm^-1 counted as 60): 559.4 J/(mol K)
Rotational constants (GHz): 0.499, 0.313, 0.203

CP(C)c1nc(OC2CCSCC2)nc2c([N+](=O)[O-])cnnc12, C13H16N5O3PS

39
CP(C)c1nc(OC2CCSCC2)nc2c([N+](=O)[O-])cnnc12 C13H16N5O3PS
H 1.543 -0.633 1.687
N 0.570 -0.376 -0.455
C 0.604 -0.562 3.623
H -0.366 -0.805 4.057
H 1.705 -1.055 5.415
H 0.761 0.513 3.726
P -2.941 2.165 -2.053
O -0.447 -0.091 1.564
N -1.447 0.907 -0.159
C -0.510 0.693 -2.340
H -3.926 2.068 0.159
C 0.312 -2.380 1.882
H 0.281 -2.545 0.804
H -1.366 4.059 -2.071
H 2.686 -1.050 3.953
H 1.193 -4.310 2.289
C -2.092 3.633 -2.762
H -2.858 4.379 -2.972
C 1.706 -1.313 4.357
C 1.398 -3.259 2.487
H 2.369 -3.024 2.049
O 3.658 -1.129 -2.721
H -0.658 -2.638 2.308
N -0.608 0.986 -3.650
C -0.405 0.126 0.262
C -1.506 1.208 -1.432
H 2.035 -0.533 -4.760
N 2.549 -1.433 -2.307
H -4.315 3.572 -0.686
C 1.314 -0.209 -4.024
H -2.722 3.360 0.081
C -3.520 2.860 -0.464
C 0.594 -0.912 2.149
C 1.441 -0.568 -2.706
O 2.279 -2.398 -1.613
C 0.504 -0.105 -1.777
H -1.604 3.359 -3.693
S 1.496 -3.105 4.284
N 0.294 0.545 -4.490

Harmonic vibrations (cm^-1): 27, 36, 40, 44, 51, 56, 109, 114, 123, 138, 173, 177, 194, 208, 217, 227, 238, 252, 266, 272, 293, 325, 345, 373, 387, 409, 434, 458, 487, 539, 565, 580, 628, 659, 673, 680, 689, 717, 732, 736, 752, 782, 793, 802, 836, 838, 842, 861, 894, 914, 923, 929, 947, 952, 976, 999, 1019, 1036, 1062, 1079, 1095, 1102, 1127, 1152, 1164, 1229, 1235, 1272, 1279, 1306, 1315, 1332, 1334, 1338, 1343, 1345, 1361, 1394, 1397, 1405, 1415, 1444, 1461, 1464, 1472, 1472, 1478, 1481, 1485, 1499, 1516, 1574, 1587, 1590, 1640, 3038, 3039, 3041, 3044, 3045, 3048, 3063, 3100, 3106, 3114, 3116, 3121, 3128, 3150, 3162, 3216
Zero-point energy: 775 kJ/mol
Entropy at 298.15 K (vibrations below 60 cm^-1 counted as 60): 647.8 J/(mol K)
Rotational constants (GHz): 0.311, 0.142, 0.102

CP(C)c1nc(Oc2cnn(C(F)(F)F)c2)nc(OC(F)(F)F)n1, C10H8F6N5O2P

32
CP(C)c1nc(Oc2cnn(C(F)(F)F)c2)nc(OC(F)(F)F)n1 C10H8F6N5O2P
H 3.256 1.916 -2.069
F -4.617 -4.475 -1.364
F -0.569 2.770 3.200
H 2.325 3.973 1.137
C 1.759 1.119 0.325
C 3.965 1.573 -1.316
C -3.988 -3.906 -0.355
N -2.667 -3.534 -0.729
F -2.643 2.951 2.687
F -3.988 -4.758 0.663
C -0.698 -3.873 -1.396
F -4.648 -2.816 0.016
P 3.390 1.938 0.383
C -1.433 2.748 2.202
C 2.853 3.682 0.232
H 2.204 3.842 -0.628
H 4.109 0.501 -1.422
N 1.672 -0.062 -0.280
C -0.725 -2.587 -0.815
N 0.745 1.720 0.984
H 4.921 2.072 -1.467
H 3.743 4.302 0.134
C -0.372 1.035 0.968
F -1.146 3.728 1.362
O -1.481 1.528 1.579
C -2.010 -2.389 -0.375
C 0.473 -0.635 -0.197
H 0.137 -4.375 -1.853
H -2.493 -1.575 0.123
N -0.600 -0.144 0.403
O 0.411 -1.819 -0.803
N -1.882 -4.451 -1.328

Harmonic vibrations (cm^-1): 14, 20, 28, 35, 47, 52, 67, 85, 98, 121, 134, 164, 173, 184, 195, 204, 214, 241, 268, 282, 324, 332, 378, 383, 413, 427, 440, 444, 501, 547, 573, 615, 624, 638, 675, 680, 681, 690, 704, 729, 743, 748, 773, 806, 818, 832, 837, 878, 890, 903, 927, 958, 961, 982, 1004, 1040, 1096, 1123, 1199, 1219, 1229, 1236, 1258, 1266, 1270, 1287, 1320, 1331, 1346, 1363, 1400, 1427, 1440, 1463, 1466, 1466, 1474, 1478, 1487, 1573, 1620, 1630, 3040, 3042, 3128, 3129, 3149, 3152, 3268, 3341
Zero-point energy: 528 kJ/mol
Entropy at 298.15 K (vibrations below 60 cm^-1 counted as 60): 662.3 J/(mol K)
Rotational constants (GHz): 0.320, 0.109, 0.084

CP(C)c1nc(P(C)C)c(C(=O)NC=O)c(/C=N/O)c1C#N, C13H16N4O3P2

38
CP(C)c1nc(P(C)C)c(C(=O)NC=O)c(/C=N/O)c1C#N C13H16N4O3P2
P 2.072 -0.983 2.735
H 4.461 -0.728 2.784
H 3.799 0.158 1.397
N -0.940 0.682 -3.117
C -1.609 1.075 -4.264
H -1.632 3.792 1.941
N 0.215 0.375 1.253
C -0.607 0.590 0.215
H -0.952 2.276 2.589
H 0.897 0.739 3.973
O -2.768 -0.024 -1.951
H 3.979 -1.615 1.343
H 2.618 0.673 4.370
H -1.289 -3.227 -4.436
C -0.642 -0.257 -0.903
C 1.015 -0.694 1.255
C 0.987 -1.620 0.197
O -1.034 1.521 -5.224
H 0.011 3.303 1.515
H -2.691 0.936 -4.193
H 2.073 1.469 2.871
C 3.733 -0.764 1.974
C -3.181 1.347 0.988
P -1.675 2.100 0.250
C 1.895 0.641 3.554
C -0.991 2.936 1.725
O -0.560 -3.360 -3.825
N -0.731 -2.342 -2.907
H -3.640 0.679 0.263
C 1.809 -2.791 0.259
H -3.881 2.148 1.222
C -1.569 0.111 -2.029
N 2.483 -3.734 0.294
H 0.063 0.777 -3.122
H -2.944 0.800 1.901
C 0.160 -2.397 -1.993
C 0.155 -1.407 -0.913
H 0.910 -3.183 -1.991

Harmonic vibrations (cm^-1): 22, 26, 38, 50, 58, 72, 82, 105, 108, 116, 128, 129, 156, 173, 179, 188, 190, 196, 209, 212, 226, 243, 252, 263, 272, 284, 292, 294, 318, 354, 354, 446, 455, 467, 478, 512, 548, 616, 618, 619, 646, 686, 690, 694, 719, 734, 735, 784, 810, 838, 840, 846, 887, 891, 920, 924, 959, 963, 975, 980, 1009, 1039, 1049, 1134, 1200, 1221, 1238, 1262, 1305, 1313, 1318, 1328, 1334, 1357, 1382, 1404, 1456, 1458, 1460, 1463, 1467, 1472, 1474, 1483, 1485, 1502, 1551, 1566, 1674, 1758, 1794, 2271, 3032, 3036, 3039, 3040, 3083, 3120, 3122, 3128, 3129, 3140, 3142, 3145, 3145, 3150, 3614, 3826
Zero-point energy: 736 kJ/mol
Entropy at 298.15 K (vibrations below 60 cm^-1 counted as 60): 709.0 J/(mol K)
Rotational constants (GHz): 0.297, 0.193, 0.133

CP(C)c1nc(P(C)C)c(C(=O)NC=O)c(/C=N\O)c1C#N, C13H16N4O3P2

38
CP(C)c1nc(P(C)C)c(C(=O)NC=O)c(/C=N\O)c1C#N C13H16N4O3P2
C -2.114 -2.021 2.964
C 0.334 -2.391 -2.065
H 0.376 0.631 4.005
N 0.203 0.366 1.200
H 0.643 2.712 2.211
H -0.930 -0.083 4.958
C 0.002 -1.849 0.336
H -0.927 -0.133 -3.221
H -1.291 0.746 3.421
P -0.354 -1.505 3.122
C -0.578 0.112 3.945
N -0.404 -4.375 0.743
H 1.235 -2.975 -2.208
C 2.588 2.677 0.072
H 3.109 2.216 -0.763
C 0.275 -1.399 -0.959
H -0.906 3.100 1.442
C 0.533 -0.043 -1.140
C 0.893 0.521 -2.483
N -0.078 0.371 -3.445
H -2.390 -2.246 -3.238
H 0.392 4.297 1.432
C 0.502 0.814 -0.026
O -1.752 -1.897 -2.608
C 0.173 3.230 1.377
H -2.484 -2.234 3.967
H -2.728 -1.241 2.516
H 2.840 2.166 1.001
P 0.778 2.633 -0.243
N -0.619 -2.684 -2.860
C -0.221 -3.245 0.564
H 2.893 3.721 0.143
H -2.191 -2.935 2.380
O -0.790 0.650 -5.581
O 1.953 1.075 -2.680
H 1.016 1.331 -4.928
C -0.049 -0.932 1.400
C 0.066 0.820 -4.750

Harmonic vibrations (cm^-1): 24, 34, 40, 58, 61, 68, 80, 96, 115, 123, 130, 141, 155, 176, 185, 189, 194, 209, 210, 214, 229, 240, 252, 262, 273, 277, 288, 313, 352, 363, 406, 448, 470, 502, 516, 545, 548, 579, 631, 642, 687, 692, 710, 733, 734, 749, 772, 784, 829, 838, 839, 848, 875, 887, 892, 916, 921, 924, 971, 976, 980, 1007, 1050, 1147, 1198, 1218, 1241, 1262, 1311, 1318, 1322, 1327, 1334, 1365, 1371, 1392, 1408, 1456, 1459, 1463, 1467, 1472, 1474, 1482, 1486, 1533, 1551, 1567, 1699, 1749, 1792, 2274, 3032, 3035, 3039, 3039, 3083, 3119, 3122, 3127, 3128, 3140, 3144, 3144, 3154, 3185, 3522, 3819
Zero-point energy: 737 kJ/mol
Entropy at 298.15 K (vibrations below 60 cm^-1 counted as 60): 703.3 J/(mol K)
Rotational constants (GHz): 0.307, 0.204, 0.137